Bond lengths and angles of CC(C)(C)C1=C[C@H]([C@@H]2CO2)C1, calculated (isolated molecules, atoms numbered as in the SMILES, hydrogens last)

bond: length (Å)
C1-C2: 1.525
C2-C3: 1.531
C2-C4: 1.531
C2-C5: 1.495
C5=C6: 1.343
C6-C7: 1.516
C7-C8: 1.495
C8-C9: 1.461
C9-O10: 1.431
C7-C11: 1.564
C11-C5: 1.520
O10-C8: 1.430

angle: value (degrees)
C1-C2-C3: 109.9
C1-C2-C4: 109.8
C1-C2-C5: 109.8
C3-C2-C4: 109.2
C3-C2-C5: 109.1
C4-C2-C5: 109.0
C2-C5-C6: 135.0
C2-C5-C11: 131.0
C6-C5-C11: 93.9
C5-C6-C7: 94.4
C6-C7-C8: 116.0
C6-C7-C11: 85.8
C8-C7-C11: 114.5
C7-C8-C9: 121.9